**Calculated conformers (gas phase, atoms numbered as in the SMILES, hydrogens last, machine-learned potential, ±0.4 kJ/mol)**

C#Cc1cccn1C(=O)N[C@@]12CCCCN[C@@H]1CSCN2

| conformer | shape | relative energy (kJ/mol) |
| --- | --- | --- |
| 1 | C6-N7-C8-O9 0°; N7-C8-N10-C11 171°; C8-N10-C11-C12 -69°; N10 on C11 axial; C12 on C11 equatorial; N16 on C17 axial | 0.00 |
| 2 | C6-N7-C8-O9 -2°; N7-C8-N10-C11 -180°; C8-N10-C11-C12 71°; N10 on C11 axial; C12 on C11 equatorial; N16 on C17 axial; hydrogen bond N21-H···O9 2.22 Å | 9.56 |
| 3 | C6-N7-C8-O9 148°; N7-C8-N10-C11 178°; C8-N10-C11-C12 68°; N10 on C11 axial; C12 on C11 equatorial; N16 on C17 axial | 15.20 |
| 4 | C6-N7-C8-O9 -2°; N7-C8-N10-C11 178°; C8-N10-C11-C12 67°; hydrogen bond N21-H···O9 2.28 Å | 16.79 |
| 5 | C6-N7-C8-O9 4°; N7-C8-N10-C11 -174°; C8-N10-C11-C12 175°; hydrogen bond N21-H···O9 2.26 Å | 18.66 |

C#Cc1cccn1C(=O)N[C@@]12CCCCN[C@H]1CSCN2

| conformer | shape | relative energy (kJ/mol) |
| --- | --- | --- |
| 1 | C6-N7-C8-O9 -5°; N7-C8-N10-C11 -174°; C8-N10-C11-C12 66°; N10 on C11 axial; C12 on C11 equatorial; N16 on C17 equatorial; hydrogen bond N21-H···O9 2.25 Å | 0.00 |
| 2 | C6-N7-C8-O9 1°; N7-C8-N10-C11 -178°; C8-N10-C11-C12 66°; N10 on C11 axial; C12 on C11 equatorial; N16 on C17 equatorial; hydrogen bond N21-H···O9 2.24 Å | 9.73 |
| 3 | C6-N7-C8-O9 1°; N7-C8-N10-C11 -177°; C8-N10-C11-C12 65°; N10 on C11 axial; C12 on C11 equatorial; N16 on C17 equatorial; hydrogen bond N21-H···O9 2.25 Å | 9.76 |
| 4 | C6-N7-C8-O9 3°; N7-C8-N10-C11 -177°; C8-N10-C11-C12 76°; hydrogen bond N21-H···O9 2.03 Å | 14.73 |
| 5 | C6-N7-C8-O9 6°; N7-C8-N10-C11 -179°; C8-N10-C11-C12 68°; hydrogen bond N10-H···N16 2.09 Å; hydrogen bond N21-H···O9 2.14 Å | 22.61 |

C#Cc1cccnc1[C@@H](N1CNC[C@H]1NC)S(=O)(=O)c1ncco1

| conformer | shape | relative energy (kJ/mol) |
| --- | --- | --- |
| 1 | N7-C8-C9-N10 -39°; C8-C9-N10-C11 75°; C13-C14-N15-C16 -75°; C8-C9-S17-O18 -30°; C9-S17-C20-N21 -103°; hydrogen bond N15-H···O19 2.18 Å | 0.00 |
| 2 | N7-C8-C9-N10 -32°; C8-C9-N10-C11 59°; C13-C14-N15-C16 -66°; C8-C9-S17-O18 -73°; C9-S17-C20-N21 112° | 4.28 |
| 3 | N7-C8-C9-N10 97°; C8-C9-N10-C11 49°; C13-C14-N15-C16 44°; C8-C9-S17-O18 36°; C9-S17-C20-N21 113° | 12.30 |
| 4 | N7-C8-C9-N10 -33°; C8-C9-N10-C11 61°; C13-C14-N15-C16 -65°; C8-C9-S17-O18 43°; C9-S17-C20-N21 76° | 14.07 |

C#Cc1cccnc1Cc1nc(C=C)c2cc(Cl)ccc2n1

| conformer | shape | relative energy (kJ/mol) |
| --- | --- | --- |
| 1 | N7-C8-C9-C10 118°; C8-C9-C10-N11 -34°; N11-C12-C13-C14 3° | 0.00 |
| 2 | N7-C8-C9-C10 114°; C8-C9-C10-N11 159°; N11-C12-C13-C14 2° | 0.57 |
| 3 | N7-C8-C9-C10 84°; C8-C9-C10-N11 48°; N11-C12-C13-C14 5° | 1.25 |
| 4 | N7-C8-C9-C10 13°; C8-C9-C10-N11 76°; N11-C12-C13-C14 -5° | 3.60 |

C#Cc1cccnc1NC(=O)C[C@@H](C)C[C@@H](C)O

| conformer | shape | relative energy (kJ/mol) |
| --- | --- | --- |
| 1 | N7-C8-N9-C10 -2°; C8-N9-C10-O11 -174°; N9-C10-C12-C13 74°; C10-C12-C13-C14 63°; C12-C13-C15-C16 87°; hydrogen bond O18-H···N7 1.93 Å | 0.00 |
| 2 | N7-C8-N9-C10 -6°; C8-N9-C10-O11 -171°; N9-C10-C12-C13 74°; C10-C12-C13-C14 62°; C12-C13-C15-C16 89°; hydrogen bond O18-H···N7 1.94 Å | 0.07 |
| 3 | N7-C8-N9-C10 -2°; C8-N9-C10-O11 -172°; N9-C10-C12-C13 75°; C10-C12-C13-C14 64°; C12-C13-C15-C16 76° | 12.76 |
| 4 | N7-C8-N9-C10 0°; C8-N9-C10-O11 176°; N9-C10-C12-C13 -173°; C10-C12-C13-C14 72°; C12-C13-C15-C16 82° | 16.46 |
| 5 | N7-C8-N9-C10 2°; C8-N9-C10-O11 180°; N9-C10-C12-C13 178°; C10-C12-C13-C14 -68°; C12-C13-C15-C16 48° | 17.82 |

C#Cc1cccnc1NC(=O)C[C@@H](C)C[C@H](C)O

| conformer | shape | relative energy (kJ/mol) |
| --- | --- | --- |
| 1 | N7-C8-N9-C10 2°; C8-N9-C10-O11 180°; N9-C10-C12-C13 178°; C10-C12-C13-C14 170°; C12-C13-C15-C16 138°; hydrogen bond O18-H···O11 1.95 Å | 0.00 |
| 2 | N7-C8-N9-C10 14°; C8-N9-C10-O11 -174°; N9-C10-C12-C13 70°; C10-C12-C13-C14 63°; C12-C13-C15-C16 77° | 4.15 |
| 3 | N7-C8-N9-C10 -33°; C8-N9-C10-O11 1°; N9-C10-C12-C13 152°; C10-C12-C13-C14 161°; C12-C13-C15-C16 63°; hydrogen bond O18-H···O11 1.96 Å | 5.05 |
| 4 | N7-C8-N9-C10 15°; C8-N9-C10-O11 -3°; N9-C10-C12-C13 158°; C10-C12-C13-C14 158°; C12-C13-C15-C16 63°; hydrogen bond O18-H···O11 1.95 Å | 5.69 |
| 5 | N7-C8-N9-C10 -4°; C8-N9-C10-O11 179°; N9-C10-C12-C13 -179°; C10-C12-C13-C14 -68°; C12-C13-C15-C16 47° | 8.16 |